Vibrations, computed (gas phase, harmonic)

C=C[C@H](OC(=O)C[N+](=O)[O-])C(N)=O, C6H8N2O5

Vibrational wavenumbers, cm⁻¹: 18, 34, 62, 68, 82, 98, 120, 205, 215, 317, 334, 355, 379, 439, 468, 528, 558, 575, 607, 617, 660, 699, 742, 801, 914, 942, 950, 963, 990, 1018, 1026, 1035, 1098, 1148, 1220, 1286, 1301, 1314, 1342, 1370, 1401, 1414, 1454, 1459, 1620, 1632, 1697, 1775, 1826, 3100, 3118, 3164, 3191, 3196, 3258, 3587, 3724
Zero-point energy: 96.5 kcal/mol
Entropy at 298.15 K (vibrations below 60 cm^-1 counted as 60): 485.3 J/(mol K)
Rotational constants (GHz): 1.147, 0.557, 0.522

C=C[C@H](OC(=O)C[N+](=O)[O-])Oc1ccccc1, C11H11NO5

Vibrational wavenumbers, cm⁻¹: 14, 22, 38, 60, 65, 74, 97, 124, 163, 200, 241, 290, 306, 365, 402, 418, 430, 438, 515, 561, 590, 604, 622, 628, 675, 700, 719, 764, 809, 830, 846, 904, 919, 952, 966, 969, 979, 979, 999, 1008, 1018, 1020, 1047, 1106, 1158, 1172, 1198, 1207, 1212, 1259, 1307, 1315, 1326, 1346, 1361, 1377, 1383, 1409, 1466, 1476, 1494, 1533, 1623, 1642, 1652, 1702, 1803, 3097, 3118, 3155, 3188, 3188, 3193, 3196, 3208, 3214, 3226, 3251
Zero-point energy: 132.8 kcal/mol
Entropy at 298.15 K (vibrations below 60 cm^-1 counted as 60): 537.0 J/(mol K)
Rotational constants (GHz): 0.566, 0.386, 0.266

C=C[C@H](OC(=O)C[N+](=O)[O-])P(C)C, C7H12NO4P

Vibrational wavenumbers, cm⁻¹: 19, 42, 60, 62, 71, 90, 99, 176, 189, 190, 213, 243, 257, 291, 338, 362, 426, 460, 554, 556, 594, 641, 690, 697, 732, 769, 809, 840, 885, 903, 937, 948, 964, 970, 979, 1014, 1017, 1024, 1121, 1218, 1235, 1302, 1318, 1320, 1333, 1338, 1364, 1414, 1454, 1456, 1462, 1472, 1478, 1486, 1620, 1690, 1806, 3029, 3036, 3077, 3118, 3119, 3125, 3131, 3136, 3157, 3172, 3192, 3253
Zero-point energy: 120.9 kcal/mol
Entropy at 298.15 K (vibrations below 60 cm^-1 counted as 60): 523.6 J/(mol K)
Rotational constants (GHz): 0.885, 0.533, 0.503

C=C[C@H](OC(=O)C[N+](=O)[O-])c1ccc(C#N)cc1, C12H10N2O4

Vibrational wavenumbers, cm⁻¹: 13, 24, 36, 57, 63, 80, 83, 96, 136, 176, 198, 236, 261, 314, 343, 388, 407, 458, 467, 499, 548, 555, 562, 590, 617, 643, 657, 704, 751, 770, 800, 856, 859, 869, 928, 965, 968, 979, 987, 994, 1015, 1016, 1030, 1042, 1127, 1130, 1199, 1219, 1224, 1228, 1286, 1303, 1321, 1327, 1341, 1361, 1384, 1413, 1446, 1454, 1459, 1546, 1616, 1622, 1660, 1695, 1807, 2282, 3077, 3118, 3160, 3173, 3191, 3192, 3195, 3212, 3214, 3256
Zero-point energy: 129.1 kcal/mol
Entropy at 298.15 K (vibrations below 60 cm^-1 counted as 60): 556.7 J/(mol K)
Rotational constants (GHz): 0.746, 0.225, 0.214